Computed positions (Å), relaxed positions (Å), forces (eV/Å, ±0.009) and work on the way back, half of force times distance (eV), distorted molecules. Atoms in the order of the SMILES, hydrogens last

C=C[C@@H](OC/C=C/C(N)=O)C(C)(C)C

Positions:
C1 0.595 1.642 2.946
C2 -0.045 1.479 1.804
C3 0.696 0.928 0.411
O4 0.021 -0.313 0.357
C5 0.595 -1.438 1.231
C6 -0.158 -2.722 0.775
C7 -0.940 -2.819 -0.330
C8 -1.578 -4.295 -0.552
N9 -2.273 -4.418 -1.638
O10 -1.083 -5.143 0.071
C11 0.492 1.742 -0.650
C12 1.358 1.251 -1.896
C13 -1.048 1.945 -1.105
C14 1.132 3.167 -0.195
H15 1.745 1.598 3.153
H16 0.042 2.172 3.965
H17 -1.164 1.518 1.791
H18 1.659 0.807 0.772
H19 1.535 -1.490 1.244
H20 0.093 -1.234 2.074
H21 0.148 -3.603 1.223
H22 -1.277 -2.044 -0.953
H23 -2.594 -5.155 -2.013
H24 -2.544 -3.304 -2.263
H25 1.219 1.857 -2.677
H26 0.913 0.371 -1.887
H27 2.438 1.066 -1.568
H28 -1.637 2.629 -0.259
H29 -1.449 1.122 -1.157
H30 -0.901 2.715 -1.968
H31 0.507 3.626 0.500
H32 2.065 3.112 0.125
H33 1.020 3.811 -1.196

Relaxed positions:
C1 0.573 1.712 2.979
C2 -0.062 1.413 1.848
C3 0.626 0.900 0.617
O4 0.096 -0.374 0.261
C5 0.506 -1.400 1.132
C6 -0.071 -2.702 0.707
C7 -0.889 -2.872 -0.329
C8 -1.406 -4.229 -0.646
N9 -2.257 -4.273 -1.708
O10 -1.103 -5.229 -0.021
C11 0.496 1.816 -0.612
C12 1.292 1.198 -1.760
C13 -0.965 1.967 -1.030
C14 1.082 3.184 -0.276
H15 1.647 1.608 3.060
H16 0.042 2.075 3.848
H17 -1.141 1.509 1.788
H18 1.698 0.791 0.838
H19 1.603 -1.472 1.139
H20 0.199 -1.186 2.163
H21 0.200 -3.573 1.294
H22 -1.187 -2.031 -0.941
H23 -2.652 -5.158 -1.965
H24 -2.515 -3.449 -2.212
H25 1.256 1.849 -2.634
H26 0.893 0.224 -2.036
H27 2.339 1.071 -1.480
H28 -1.549 2.487 -0.270
H29 -1.421 0.995 -1.210
H30 -1.026 2.550 -1.950
H31 0.535 3.667 0.532
H32 2.127 3.100 0.028
H33 1.039 3.830 -1.153

Forces:
C1 0.987 2.330 4.245
C2 0.012 -0.329 -1.807
C3 -3.483 -2.961 8.531
O4 1.385 -2.578 -0.898
C5 -9.587 0.328 -4.636
C6 0.686 2.771 -2.797
C7 -0.913 -2.553 2.073
C8 3.161 5.670 -0.513
N9 -0.584 11.650 -1.914
O10 0.756 -4.423 2.857
C11 0.454 6.075 -4.576
C12 1.942 0.881 5.628
C13 5.805 11.969 2.708
C14 -5.211 -0.126 -5.646
H15 -2.177 -0.085 -0.913
H16 1.293 -1.977 -2.988
H17 1.189 0.150 -0.237
H18 2.351 -0.224 0.009
H19 7.440 -0.233 0.028
H20 -0.659 0.811 3.862
H21 0.168 -1.684 1.154
H22 -0.090 1.177 -0.484
H23 -2.794 -6.742 -3.087
H24 1.051 -5.016 2.727
H25 -0.291 1.974 -3.091
H26 -1.558 -4.569 -1.702
H27 -1.373 0.669 -0.625
H28 1.547 -1.887 -1.980
H29 -4.508 -8.313 -1.553
H30 -1.009 -2.030 0.952
H31 -0.916 0.735 1.309
H32 4.234 -0.385 1.209
H33 0.692 -1.078 2.157

Work:
C1 0.141
C2 -0.029
C3 1.042
O4 0.174
C5 0.662
C6 0.153
C7 0.045
C8 0.483
N9 0.907
O10 0.051
C11 0.139
C12 0.295
C13 0.474
C14 0.358
H15 0.149
H16 0.271
H17 0.013
H18 0.048
H19 0.249
H20 0.156
H21 0.020
H22 0.001
H23 0.017
H24 0.448
H25 -0.080
H26 0.478
H27 0.042
H28 0.213
H29 0.506
H30 0.239
H31 0.023
H32 0.075
H33 0.043

Sum of the work: 7.807 eV. Energy above the relaxed shape: 8.191 eV

C=CC/C=C\C=C\[SiH3]

Positions:
C1 1.160 -0.993 3.680
C2 0.387 -0.517 2.630
C3 1.284 -0.353 1.348
C4 0.799 0.976 0.839
C5 0.180 1.292 -0.301
C6 -0.542 0.474 -1.177
C7 -1.074 0.747 -2.260
Si8 -1.944 -0.494 -3.499
H9 2.340 -0.844 3.940
H10 0.701 -1.074 4.598
H11 -0.628 -0.464 2.360
H12 0.910 -0.991 0.540
H13 2.135 -0.403 1.420
H14 1.260 1.843 1.415
H15 0.203 2.463 -0.586
H16 -0.140 -0.480 -0.970
H17 -1.256 1.840 -2.508
H18 -1.426 -0.248 -5.046
H19 -1.476 -1.824 -3.097
H20 -3.331 -0.463 -3.686

Relaxed positions:
C1 1.163 -0.855 3.768
C2 0.531 -0.679 2.609
C3 1.219 -0.376 1.308
C4 0.862 0.999 0.824
C5 0.159 1.316 -0.275
C6 -0.392 0.385 -1.245
C7 -1.085 0.769 -2.335
Si8 -1.788 -0.435 -3.551
H9 2.242 -0.805 3.831
H10 0.620 -1.053 4.681
H11 -0.552 -0.726 2.576
H12 0.954 -1.129 0.566
H13 2.299 -0.435 1.458
H14 1.196 1.809 1.463
H15 -0.026 2.366 -0.476
H16 -0.234 -0.675 -1.072
H17 -1.228 1.836 -2.481
H18 -1.236 -0.211 -4.903
H19 -1.449 -1.801 -3.106
H20 -3.256 -0.301 -3.641

Forces:
C1 0.622 2.400 -0.405
C2 6.363 -2.280 -0.635
C3 -18.992 1.810 -2.047
C4 2.818 1.836 0.629
C5 -0.062 5.536 0.460
C6 4.594 -2.859 4.808
C7 -5.475 2.682 -7.755
Si8 3.452 0.871 -1.262
H9 -2.829 -0.551 -1.869
H10 -1.231 -0.690 2.011
H11 -1.249 -0.149 0.832
H12 0.336 -0.812 0.540
H13 15.575 -0.854 1.953
H14 -0.734 -0.984 -0.810
H15 -0.385 -2.571 0.830
H16 -0.856 -2.022 -0.008
H17 0.272 -1.176 0.334
H18 -0.468 -0.201 2.037
H19 -0.114 -0.229 0.053
H20 -1.636 0.243 0.304

Work:
C1 0.149
C2 0.649
C3 0.637
C4 0.105
C5 0.073
C6 0.308
C7 0.350
Si8 0.328
H9 0.230
H10 0.126
H11 0.062
H12 0.070
H13 1.328
H14 0.021
H15 0.214
H16 0.238
H17 0.011
H18 0.097
H19 -0.004
H20 -0.035

Sum of the work: 4.958 eV. Energy above the relaxed shape: 4.613 eV

Cc1ccc([C@@H]2NC(=O)[C@@H]2Br)cc1

Positions:
C1 3.470 1.270 1.099
C2 2.103 0.825 0.551
C3 2.085 -0.116 -0.548
C4 0.891 -0.554 -1.027
C5 -0.327 -0.090 -0.511
C6 -1.596 -0.660 -1.100
N7 -2.804 0.141 -0.857
C8 -3.502 -0.785 -0.164
O9 -4.584 -0.779 0.372
C10 -2.384 -1.796 -0.239
Br11 -1.587 -2.391 1.335
C12 -0.286 0.835 0.481
C13 0.879 1.256 1.035
H14 3.712 0.624 1.956
H15 3.318 2.298 1.456
H16 4.215 1.208 0.370
H17 3.028 -0.469 -0.949
H18 0.878 -1.271 -1.892
H19 -1.471 -0.994 -2.093
H20 -3.099 1.033 -1.225
H21 -2.607 -2.681 -0.898
H22 -1.211 1.165 0.978
H23 0.938 1.950 1.836

Relaxed positions:
C1 3.424 1.259 1.103
C2 2.119 0.795 0.519
C3 2.089 -0.117 -0.535
C4 0.881 -0.564 -1.056
C5 -0.327 -0.118 -0.528
C6 -1.611 -0.661 -1.074
N7 -2.808 0.152 -0.853
C8 -3.510 -0.775 -0.132
O9 -4.596 -0.778 0.373
C10 -2.357 -1.785 -0.274
Br11 -1.585 -2.388 1.371
C12 -0.305 0.796 0.522
C13 0.905 1.248 1.033
H14 3.714 0.629 1.944
H15 3.348 2.282 1.467
H16 4.223 1.216 0.365
H17 3.019 -0.474 -0.958
H18 0.879 -1.266 -1.880
H19 -1.480 -0.950 -2.117
H20 -3.083 1.047 -1.221
H21 -2.610 -2.662 -0.858
H22 -1.235 1.154 0.942
H23 0.905 1.962 1.846

Forces:
C1 -2.788 0.066 1.460
C2 1.048 -1.371 -1.683
C3 0.751 1.338 1.803
C4 -0.766 -1.102 -1.633
C5 -0.006 -1.129 -1.620
C6 -0.500 0.249 2.460
N7 0.287 0.320 -0.729
C8 -1.044 0.012 1.199
O9 0.309 0.039 -0.403
C10 0.673 -0.565 -2.450
Br11 0.223 -0.249 0.803
C12 -2.361 0.327 1.404
C13 2.361 0.287 0.027
H14 0.150 0.302 -0.235
H15 0.538 -0.257 -0.020
H16 1.112 -0.009 -1.049
H17 -0.104 0.006 -0.045
H18 -0.025 0.693 0.972
H19 0.197 -0.165 -1.186
H20 0.043 -0.113 0.016
H21 0.070 0.865 0.828
H22 0.290 -0.088 -0.554
H23 -0.458 0.542 0.632

Work:
C1 0.067
C2 0.056
C3 0.013
C4 0.033
C5 0.030
C6 0.036
N7 0.000
C8 0.023
O9 -0.002
C10 0.049
Br11 0.014
C12 0.045
C13 0.030
H14 0.002
H15 0.010
H16 0.007
H17 0.001
H18 0.008
H19 0.010
H20 0.000
H21 0.025
H22 0.007
H23 0.014

Sum of the work: 0.474 eV. Energy above the relaxed shape: 0.475 eV

NC[C@@H](O)N=O

Positions:
N1 0.585 -1.197 -1.078
C2 -0.384 -0.837 -0.036
C3 -0.502 0.407 0.712
O4 0.864 0.507 1.206
N5 -0.947 1.466 -0.315
O6 -0.020 2.139 -0.500
H7 0.072 -0.435 -1.945
H8 1.621 -0.843 -0.689
H9 -0.026 -1.833 0.807
H10 -1.337 -1.242 -0.516
H11 -0.987 0.362 1.437
H12 1.023 1.610 0.898

Relaxed positions:
N1 0.598 -1.104 -1.117
C2 -0.345 -1.019 -0.023
C3 -0.379 0.333 0.696
O4 0.866 0.671 1.194
N5 -0.912 1.328 -0.274
O6 -0.164 2.260 -0.453
H7 0.328 -0.504 -1.885
H8 1.517 -0.815 -0.809
H9 -0.084 -1.765 0.727
H10 -1.347 -1.248 -0.384
H11 -1.144 0.313 1.481
H12 1.066 1.553 0.846

Forces:
N1 0.567 5.139 -1.633
C2 -0.989 -8.076 0.789
C3 9.683 -0.023 -10.007
O4 -0.646 6.179 -1.690
N5 -1.273 -2.645 2.029
O6 2.538 3.462 -1.545
H7 3.152 -2.588 2.479
H8 -3.430 -0.537 -1.810
H9 -1.595 3.165 -1.704
H10 0.683 0.848 1.103
H11 -8.636 -0.562 10.788
H12 -0.053 -4.361 1.201

Work:
N1 0.274
C2 0.721
C3 0.676
O4 0.516
N5 0.202
O6 -0.010
H7 0.567
H8 0.279
H9 0.222
H10 0.067
H11 0.929
H12 0.092

Sum of the work: 4.536 eV. Energy above the relaxed shape: 4.915 eV

CC#C[C@@H]1O[C@H]1C1CCC1

Positions:
C1 0.778 0.296 4.795
C2 0.406 0.048 3.533
C3 0.007 0.340 2.317
C4 -0.120 0.425 1.064
O5 -1.322 -0.239 0.207
C6 0.194 -0.584 -0.019
C7 0.293 -0.346 -1.655
C8 -0.349 1.142 -2.110
C9 -0.494 0.061 -3.483
C10 -0.413 -0.981 -2.650
H11 1.155 -0.694 5.137
H12 -0.259 0.167 5.458
H13 1.260 1.069 5.170
H14 -0.135 1.524 0.464
H15 0.485 -1.430 0.381
H16 1.518 -0.380 -1.650
H17 0.260 1.709 -2.371
H18 -1.177 1.213 -1.678
H19 -1.536 -0.049 -4.040
H20 0.189 0.117 -4.205
H21 0.243 -2.005 -2.994
H22 -1.413 -1.655 -2.334

Relaxed positions:
C1 0.667 0.147 4.893
C2 0.353 0.268 3.473
C3 0.086 0.362 2.301
C4 -0.218 0.496 0.897
O5 -1.258 -0.345 0.371
C6 0.086 -0.573 -0.063
C7 0.376 -0.288 -1.501
C8 -0.260 0.951 -2.168
C9 -0.470 0.099 -3.439
C10 -0.335 -1.163 -2.561
H11 1.186 -0.787 5.096
H12 -0.243 0.170 5.489
H13 1.305 0.968 5.212
H14 -0.254 1.511 0.519
H15 0.517 -1.482 0.346
H16 1.457 -0.301 -1.658
H17 0.345 1.853 -2.247
H18 -1.212 1.184 -1.695
H19 -1.396 0.236 -3.992
H20 0.372 0.195 -4.124
H21 0.204 -2.017 -2.963
H22 -1.306 -1.487 -2.186

Forces:
C1 -4.294 -6.068 5.407
C2 -3.013 2.584 -10.998
C3 2.982 -2.499 14.059
C4 -2.131 3.463 -13.821
O5 2.888 -0.830 2.246
C6 -5.285 4.587 -3.493
C7 5.984 5.015 8.240
C8 -0.903 -14.388 -2.398
C9 -7.346 5.367 -2.095
C10 -0.869 -14.075 1.883
H11 0.806 0.811 0.372
H12 2.119 0.827 -1.344
H13 2.388 3.646 0.936
H14 0.328 -2.445 2.295
H15 1.198 -4.622 1.523
H16 -2.731 0.301 -1.253
H17 9.040 9.890 -3.111
H18 -6.753 1.470 3.471
H19 1.872 1.179 0.767
H20 3.097 0.829 -2.448
H21 -1.529 2.422 0.230
H22 2.150 2.536 -0.468

Work:
C1 0.955
C2 0.694
C3 -0.022
C4 1.381
O5 0.321
C6 0.387
C7 1.028
C8 1.403
C9 -0.032
C10 1.331
H11 -0.033
H12 -0.003
H13 -0.111
H14 0.059
H15 0.113
H16 0.100
H17 0.903
H18 0.067
H19 0.317
H20 0.217
H21 0.019
H22 0.293

Sum of the work: 9.390 eV. Energy above the relaxed shape: 9.639 eV